# Proton affinities (calculated, gas phase, 298.15 K, ±2 kJ/mol)

## CN(C)CSCc1ccco1

ion formed	atom	proton affinity (kJ/mol)
C[NH+](C)CSCc1ccco1	N	976.7

## C#CCC(O)C(C)O

ion formed	atom	proton affinity (kJ/mol)
C#CCC(O)C(C)[OH2+]	O	839.8
C#CCC([OH2+])C(C)O	O	831.8

## CC(=O)NCC(=O)C[SiH3]

ion formed	atom	proton affinity (kJ/mol)
CC(=[OH+])NCC(=O)C[SiH3]	O	902.9

## NCC1CCCCC1CO

ion formed	atom	proton affinity (kJ/mol)
[NH3+]CC1CCCCC1CO	N	968.3

## O=C(O)N[SiH3]

ion formed	atom	proton affinity (kJ/mol)
OC(=[OH+])N[SiH3]	O	824.5

## O=C(O)CSCBr

ion formed	atom	proton affinity (kJ/mol)
OC(=[OH+])CSCBr	O	814.2
O=C(O)C[SH+]CBr	S	795.9
O=C([OH2+])CSCBr	O	733.3

## COC(=O)CC(CN)CCO

ion formed	atom	proton affinity (kJ/mol)
COC(=O)CC(C[NH3+])CCO	N	1012.9

## C[Si](C)(C)C=NO

ion formed	atom	proton affinity (kJ/mol)
C[Si](C)(C)C=[NH+]O	N	873.5